One bond to hydrogen stretched or pressed, calculated positions (Å) and forces (eV/Å, ±0.009). Atoms in the order of the SMILES, hydrogens last

| molecule | bond | relaxed length (Å) | length (Å) | force on H, away from its neighbour (eV/Å) | energy above the relaxed shape (eV) |
| --- | --- | --- | --- | --- | --- |
| N#CC[SiH2]Cc1ccncc1 | C8–H19 | 1.08 | 1.18 | -2.76 | 0.16 |
| CC(=O)C[C@H]1CC[C@@H]1[SiH3] | C4–H14 | 1.09 | 1.31 | -3.81 | 0.51 |
| F[C@H](Cl)CS | C4–H8 | 1.09 | 1.00 | 3.75 | 0.15 |
| C=CC/C=C\C=C/Cl | C3–H13 | 1.09 | 0.96 | 6.17 | 0.35 |

N#CC[SiH2]Cc1ccncc1

Positions:
N1 -3.53 0.28 -0.36
C2 -2.59 0.84 -0.76
C3 -1.38 1.52 -1.17
Si4 -0.39 2.09 0.34
C5 -0.10 0.61 1.46
C6 0.52 -0.51 0.69
C7 -0.24 -1.55 0.16
C8 0.38 -2.54 -0.59
N9 1.69 -2.56 -0.86
C10 2.42 -1.56 -0.35
C11 1.89 -0.53 0.41
H12 -1.64 2.37 -1.80
H13 -0.77 0.84 -1.76
H14 -1.15 3.15 1.04
H15 0.89 2.62 -0.15
H16 -1.06 0.30 1.88
H17 0.54 0.92 2.28
H18 -1.31 -1.59 0.34
H19 -0.26 -3.43 -1.04
H20 3.48 -1.59 -0.57
H21 2.54 0.25 0.79

Forces:
N1 0.04 0.02 -0.01
C2 -0.04 -0.03 0.01
C3 0.00 0.02 0.01
Si4 0.00 0.01 0.00
C5 0.00 -0.01 -0.01
C6 0.06 -0.02 -0.03
C7 -0.11 -0.08 -0.02
C8 -1.22 -1.91 -1.00
N9 -0.20 -0.10 -0.02
C10 0.00 0.02 0.02
C11 -0.03 0.01 0.01
H12 0.00 -0.01 0.01
H13 0.00 -0.01 -0.01
H14 0.00 0.00 0.00
H15 0.00 0.00 0.00
H16 -0.01 0.00 0.00
H17 0.00 0.00 0.01
H18 0.02 0.00 -0.01
H19 1.48 2.08 1.05
H20 0.00 0.00 0.00
H21 0.01 0.00 0.00

CC(=O)C[C@H]1CC[C@@H]1[SiH3]

Positions:
C1 -1.26 2.84 1.33
C2 -0.40 1.63 1.08
O3 0.81 1.68 1.14
C4 -1.12 0.35 0.73
C5 -0.18 -0.77 0.34
C6 -0.78 -2.11 -0.14
C7 0.38 -2.20 -1.16
C8 0.58 -0.66 -1.01
Si9 2.32 0.01 -1.08
H10 -0.65 3.66 1.70
H11 -2.05 2.61 2.05
H12 -1.74 3.14 0.40
H13 -1.72 0.07 1.60
H14 -1.98 0.59 -0.23
H15 0.53 -0.95 1.14
H16 -1.73 -1.94 -0.66
H17 -0.90 -2.91 0.58
H18 1.22 -2.75 -0.75
H19 0.16 -2.59 -2.15
H20 -0.06 -0.15 -1.74
H21 2.99 -0.57 -2.27
H22 3.06 -0.44 0.12
H23 2.38 1.48 -1.20

Forces:
C1 0.02 0.03 0.05
C2 -0.18 0.08 -0.19
O3 0.00 -0.05 0.00
C4 -2.01 0.56 -2.36
C5 -0.18 0.03 -0.22
C6 -0.01 0.02 -0.02
C7 -0.01 -0.01 0.01
C8 0.02 -0.01 0.00
Si9 0.00 0.01 -0.02
H10 -0.01 -0.01 0.00
H11 0.00 0.00 -0.01
H12 0.00 0.00 -0.01
H13 -0.15 0.03 -0.14
H14 2.48 -0.70 2.80
H15 -0.02 0.04 0.04
H16 0.03 0.01 0.02
H17 0.01 -0.01 0.01
H18 0.01 -0.01 0.00
H19 0.00 0.01 0.01
H20 -0.01 0.01 0.02
H21 0.00 0.00 0.00
H22 0.01 0.00 0.01
H23 0.00 -0.01 0.00

F[C@H](Cl)CS

Positions:
F1 1.51 -0.47 0.59
C2 0.29 0.09 0.84
Cl3 -0.41 -0.72 2.26
C4 -0.61 -0.10 -0.36
S5 -0.02 0.81 -1.80
H6 0.43 1.13 1.10
H7 -0.71 -1.17 -0.57
H8 -1.52 0.27 -0.15
H9 1.13 0.14 -1.93

Forces:
F1 -0.01 0.01 0.02
C2 0.09 -0.03 -0.04
Cl3 -0.01 0.00 0.00
C4 3.24 -1.34 -0.70
S5 0.05 -0.01 -0.03
H6 -0.01 -0.02 0.00
H7 0.06 -0.01 -0.02
H8 -3.40 1.39 0.77
H9 -0.02 0.01 0.00

C=CC/C=C\C=C/Cl

Positions:
C1 -1.34 -2.23 -0.04
C2 -0.76 -1.80 -1.16
C3 0.38 -0.82 -1.23
C4 1.00 -0.51 0.10
C5 0.89 0.63 0.79
C6 0.11 1.78 0.38
C7 0.03 2.94 1.04
Cl8 0.86 3.28 2.51
H9 -2.16 -2.93 -0.07
H10 -1.01 -1.89 0.94
H11 -1.12 -2.16 -2.11
H12 0.04 0.09 -1.72
H13 1.06 -1.19 -1.80
H14 1.59 -1.31 0.54
H15 1.40 0.71 1.74
H16 -0.47 1.72 -0.53
H17 -0.58 3.77 0.69

Forces:
C1 -0.04 -0.03 -0.05
C2 -0.08 0.06 0.13
C3 -4.12 2.24 3.46
C4 -0.05 0.05 0.09
C5 0.03 0.00 0.05
C6 0.00 -0.01 0.01
C7 -0.01 0.02 0.01
Cl8 0.00 -0.01 0.00
H9 0.02 0.00 0.01
H10 0.00 0.01 0.00
H11 0.00 -0.02 -0.03
H12 -0.08 0.06 0.06
H13 4.34 -2.38 -3.69
H14 0.00 0.01 -0.01
H15 -0.01 0.00 -0.03
H16 -0.01 0.00 -0.02
H17 0.01 -0.01 0.00